## Enthalpies of isomers of C7H13NO, calculated (gas phase, 298.15 K, ±0.008 eV)

| isomer | ΔH relative to the lowest isomer listed (eV) |
| --- | --- |
| COC/C=N/CC1CC1 | 0.000 |
| COC/C=N\CC1CC1 | 0.159 |